Conformers (computed, gas phase, atoms numbered as in the SMILES, hydrogens last, ±0.4 kJ/mol)

CC(C)/C=C/[C@@H](O)c1ccc([N+](=O)[O-])cc1:

conformer  shape                                                                                          energy above the lowest (kJ/mol)
1          C1-C2-C4-C5 119°; C4-C5-C6-O7 117°; C5-C6-O7-H27 -50°; C5-C6-C8-C9 68°; C10-C11-N12-O13 2°     0.00
2          C1-C2-C4-C5 -121°; C4-C5-C6-O7 115°; C5-C6-O7-H27 -50°; C5-C6-C8-C9 60°; C10-C11-N12-O13 180°  0.10
3          C1-C2-C4-C5 3°; C4-C5-C6-O7 118°; C5-C6-O7-H27 -50°; C5-C6-C8-C9 67°; C10-C11-N12-O13 -179°    0.72
4          C1-C2-C4-C5 121°; C4-C5-C6-O7 116°; C5-C6-O7-H27 -49°; C5-C6-C8-C9 68°; C10-C11-N12-O13 2°     0.98
5          C1-C2-C4-C5 -118°; C4-C5-C6-O7 123°; C5-C6-O7-H27 177°; C5-C6-C8-C9 97°; C10-C11-N12-O13 1°    5.00

CC(C)/C=C\[C@@H](O)c1ccc([N+](=O)[O-])cc1:

conformer  shape                                                                                          energy above the lowest (kJ/mol)
1          C1-C2-C4-C5 116°; C4-C5-C6-O7 121°; C5-C6-O7-H27 -49°; C5-C6-C8-C9 -117°; C10-C11-N12-O13 -1°  0.00
2          C1-C2-C4-C5 115°; C4-C5-C6-O7 125°; C5-C6-O7-H27 -49°; C5-C6-C8-C9 74°; C10-C11-N12-O13 -178°  0.02
3          C1-C2-C4-C5 108°; C4-C5-C6-O7 155°; C5-C6-O7-H27 177°; C5-C6-C8-C9 108°; C10-C11-N12-O13 178°  3.58

C[C@@H](Oc1ncc2nonc2n1)O[C@@H]1CCC[C@H]2CCC[C@@H]21:

conformer  shape                                                                                                                                          energy above the lowest (kJ/mol)
1          C1-C2-O3-C4 -171°; C2-O3-C4-N5 -171°; C1-C2-O13-C14 120°; C2-O13-C14-C15 -85°; O13 on C14 axial; C19 on C18 equatorial; C21 on C22 equatorial  0.00
2          C1-C2-O3-C4 -86°; C2-O3-C4-N5 -176°; C1-C2-O13-C14 168°; C2-O13-C14-C15 -85°; O13 on C14 axial; C19 on C18 equatorial; C21 on C22 equatorial   1.06
3          C1-C2-O3-C4 -137°; C2-O3-C4-N5 -180°; C1-C2-O13-C14 160°; C2-O13-C14-C15 -92°; O13 on C14 axial; C19 on C18 equatorial; C21 on C22 equatorial  4.40
4          C1-C2-O3-C4 68°; C2-O3-C4-N5 168°; C1-C2-O13-C14 162°; C2-O13-C14-C15 -88°; O13 on C14 axial; C19 on C18 equatorial; C21 on C22 equatorial     10.27

C[C@@H](Oc1ncc2nonc2n1)O[C@@H]1CCC[C@H]2CCC[C@H]21:

conformer  shape                                                                                                                                         energy above the lowest (kJ/mol)
1          C1-C2-O3-C4 -88°; C2-O3-C4-N5 -175°; C1-C2-O13-C14 169°; C2-O13-C14-C15 -91°; O13 on C14 equatorial; C19 on C18 axial; C21 on C22 equatorial  0.00
2          C1-C2-O3-C4 -85°; C2-O3-C4-N5 -175°; C1-C2-O13-C14 168°; C2-O13-C14-C15 -89°; O13 on C14 equatorial; C19 on C18 axial; C21 on C22 equatorial  0.07
3          C1-C2-O3-C4 -84°; C2-O3-C4-N5 -178°; C1-C2-O13-C14 167°; C2-O13-C14-C15 -85°; O13 on C14 axial; C19 on C18 equatorial; C21 on C22 axial       4.04
4          C1-C2-O3-C4 -87°; C2-O3-C4-N5 6°; C1-C2-O13-C14 168°; C2-O13-C14-C15 -94°; O13 on C14 equatorial; C19 on C18 axial; C21 on C22 equatorial     13.39
5          C1-C2-O3-C4 -96°; C2-O3-C4-N5 15°; C1-C2-O13-C14 152°; C2-O13-C14-C15 -177°; O13 on C14 axial; C19 on C18 equatorial; C21 on C22 axial        18.94

CC(C)CC(=S)OCO:

conformer  shape                                                                                     energy above the lowest (kJ/mol)
1          C1-C2-C4-C5 59°; C2-C4-C5-S6 75°; C4-C5-O7-C8 179°; C5-O7-C8-O9 -72°; O7-C8-O9-H21 76°    0.00
2          C1-C2-C4-C5 58°; C2-C4-C5-S6 -116°; C4-C5-O7-C8 179°; C5-O7-C8-O9 72°; O7-C8-O9-H21 -76°  0.29
3          C1-C2-C4-C5 177°; C2-C4-C5-S6 117°; C4-C5-O7-C8 176°; C5-O7-C8-O9 72°; O7-C8-O9-H21 -76°  0.89
4          C1-C2-C4-C5 -63°; C2-C4-C5-S6 97°; C4-C5-O7-C8 180°; C5-O7-C8-O9 -71°; O7-C8-O9-H21 76°   5.14
5          C1-C2-C4-C5 -64°; C2-C4-C5-S6 95°; C4-C5-O7-C8 176°; C5-O7-C8-O9 72°; O7-C8-O9-H21 -76°   6.50

C[Si](C)(C)CC(=O)[C@@H](O)C(=O)O:

conformer  shape                                                                                                                                                          energy above the lowest (kJ/mol)
1          C1-Si2-C5-C6 102°; Si2-C5-C6-O7 -75°; C5-C6-C8-O9 -178°; C6-C8-O9-H25 -3°; C6-C8-C10-O11 65°; hydrogen bond O9-H···O7 1.90 Å; hydrogen bond O12-H···O9 1.89 Å  0.00
2          C1-Si2-C5-C6 172°; Si2-C5-C6-O7 82°; C5-C6-C8-O9 174°; C6-C8-O9-H25 1°; C6-C8-C10-O11 67°; hydrogen bond O9-H···O7 1.89 Å; hydrogen bond O12-H···O9 1.90 Å     0.39